**Calculated conformers (isolated molecules, atoms numbered as in the SMILES, hydrogens last, ±0.1 kcal/mol)**

**O/N=C/CN[C@]12CCNC[C@H]1CC2**

conformer: shape | energy above the lowest (kcal/mol)
1: H14-O1-N2-C3 -180°; N2-C3-C4-N5 119°; C3-C4-N5-C6 -50°; C4-N5-C6-C7 -62°; N5 on C6 axial; C13 on C6 axial; C12 on C11 axial | 0.00
2: H14-O1-N2-C3 -179°; N2-C3-C4-N5 -133°; C3-C4-N5-C6 96°; C4-N5-C6-C7 -73°; N5 on C6 axial; C13 on C6 axial; C12 on C11 axial | 0.42
3: H14-O1-N2-C3 -180°; N2-C3-C4-N5 -1°; C3-C4-N5-C6 -104°; C4-N5-C6-C7 -76°; N5 on C6 axial; C13 on C6 axial; C12 on C11 axial | 0.82
4: H14-O1-N2-C3 -179°; N2-C3-C4-N5 120°; C3-C4-N5-C6 172°; C4-N5-C6-C7 56° | 1.25
5: H14-O1-N2-C3 180°; N2-C3-C4-N5 -131°; C3-C4-N5-C6 67°; C4-N5-C6-C7 60° | 1.26

**O/N=C\CN[C@]12CCNC[C@@H]1CC2**

1: H14-O1-N2-C3 -179°; N2-C3-C4-N5 -73°; C3-C4-N5-C6 -178°; C4-N5-C6-C7 -65°; N5 on C6 axial; C13 on C6 equatorial; C12 on C11 equatorial | 0.00
2: H14-O1-N2-C3 179°; N2-C3-C4-N5 -171°; C3-C4-N5-C6 -168°; C4-N5-C6-C7 -62°; N5 on C6 axial; C13 on C6 equatorial; C12 on C11 equatorial | 0.12
3: H14-O1-N2-C3 177°; N2-C3-C4-N5 74°; C3-C4-N5-C6 -167°; C4-N5-C6-C7 -72°; N5 on C6 axial; C13 on C6 equatorial; C12 on C11 equatorial | 0.47
4: H14-O1-N2-C3 -19°; N2-C3-C4-N5 45°; C3-C4-N5-C6 -172°; C4-N5-C6-C7 -64°; N5 on C6 axial; C13 on C6 equatorial; C12 on C11 equatorial; hydrogen bond O1-H···N5 1.81 Å | 1.61

**C=C(S)/C=C\c1ccccc1**

1: C1-C2-S3-H14 -154°; C1-C2-C4-C5 60°; C4-C5-C6-C7 -147° | 0.00
2: C1-C2-S3-H14 -177°; C1-C2-C4-C5 145°; C4-C5-C6-C7 -38° | 0.54
3: C1-C2-S3-H14 -8°; C1-C2-C4-C5 -58°; C4-C5-C6-C7 -36° | 0.61
4: C1-C2-S3-H14 -15°; C1-C2-C4-C5 -164°; C4-C5-C6-C7 -133° | 1.03

**CN[C@H]1SCC[C@H]2CNCOC[C@H]21**

1: C1-N2-C3-S4 68°; hydrogen bond N2-H···O11 2.12 Å | 0.00
2: C1-N2-C3-S4 65° | 2.25
3: C1-N2-C3-S4 -40° | 2.61
4: C1-N2-C3-S4 174° | 5.00